**Torsional profiles (calculated, gas phase, the rest relaxed at each angle, atoms numbered as in the SMILES, hydrogens last, ±0.4 kJ/mol)**

CC#C/C=C/C=N/C#N

{"c4_c5_c6_n7_angle_degrees": 0, "energy_kj_per_mol": 9.4}
{"c4_c5_c6_n7_angle_degrees": 30, "energy_kj_per_mol": 13.4}
{"c4_c5_c6_n7_angle_degrees": 60, "energy_kj_per_mol": 26.8}
{"c4_c5_c6_n7_angle_degrees": 90, "energy_kj_per_mol": 40.5}
{"c4_c5_c6_n7_angle_degrees": 120, "energy_kj_per_mol": 29.6}
{"c4_c5_c6_n7_angle_degrees": 150, "energy_kj_per_mol": 8.4}
{"c4_c5_c6_n7_angle_degrees": 180, "energy_kj_per_mol": 0.0}
{"c4_c5_c6_n7_angle_degrees": 210, "energy_kj_per_mol": 8.4}
{"c4_c5_c6_n7_angle_degrees": 240, "energy_kj_per_mol": 29.6}
{"c4_c5_c6_n7_angle_degrees": 270, "energy_kj_per_mol": 40.5}
{"c4_c5_c6_n7_angle_degrees": 300, "energy_kj_per_mol": 26.8}
{"c4_c5_c6_n7_angle_degrees": 330, "energy_kj_per_mol": 13.4}

N#CC[C@@H]1CCO1

{"c2_c3_c4_c5_angle_degrees": 0, "energy_kj_per_mol": 12.6}
{"c2_c3_c4_c5_angle_degrees": 30, "energy_kj_per_mol": 2.1}
{"c2_c3_c4_c5_angle_degrees": 60, "energy_kj_per_mol": 3.2}
{"c2_c3_c4_c5_angle_degrees": 90, "energy_kj_per_mol": 19.5}
{"c2_c3_c4_c5_angle_degrees": 120, "energy_kj_per_mol": 23.7}
{"c2_c3_c4_c5_angle_degrees": 150, "energy_kj_per_mol": 10.6}
{"c2_c3_c4_c5_angle_degrees": 180, "energy_kj_per_mol": 6.6}
{"c2_c3_c4_c5_angle_degrees": 210, "energy_kj_per_mol": 14.1}
{"c2_c3_c4_c5_angle_degrees": 240, "energy_kj_per_mol": 13.6}
{"c2_c3_c4_c5_angle_degrees": 270, "energy_kj_per_mol": 3.5}
{"c2_c3_c4_c5_angle_degrees": 300, "energy_kj_per_mol": 2.3}
{"c2_c3_c4_c5_angle_degrees": 330, "energy_kj_per_mol": 11.8}

C=CCS(C)(=O)=O

{"c2_c3_s4_c5_angle_degrees": 0, "energy_kj_per_mol": 16.8}
{"c2_c3_s4_c5_angle_degrees": 30, "energy_kj_per_mol": 8.8}
{"c2_c3_s4_c5_angle_degrees": 60, "energy_kj_per_mol": 0.0}
{"c2_c3_s4_c5_angle_degrees": 90, "energy_kj_per_mol": 5.7}
{"c2_c3_s4_c5_angle_degrees": 120, "energy_kj_per_mol": 16.9}
{"c2_c3_s4_c5_angle_degrees": 150, "energy_kj_per_mol": 10.1}
{"c2_c3_s4_c5_angle_degrees": 180, "energy_kj_per_mol": 6.3}
{"c2_c3_s4_c5_angle_degrees": 210, "energy_kj_per_mol": 10.1}
{"c2_c3_s4_c5_angle_degrees": 240, "energy_kj_per_mol": 16.9}
{"c2_c3_s4_c5_angle_degrees": 270, "energy_kj_per_mol": 5.7}
{"c2_c3_s4_c5_angle_degrees": 300, "energy_kj_per_mol": 0.0}
{"c2_c3_s4_c5_angle_degrees": 330, "energy_kj_per_mol": 8.8}